# Reaction thermochemistry, calculated (gas phase, 298.15 K, ±4 kJ/mol)

reaction: heat of reaction (kJ/mol), ΔG (kJ/mol), log10 K
O=C(OO)c1ccc(-c2ccccc2)cc1 + [H][H] → O=C(O)c1ccc(-c2ccccc2)cc1 + O: -329, -340, 59.5
O=C(OO)c1ccc(-c2ccccc2)cc1 + CSC → O=C(O)c1ccc(-c2ccccc2)cc1 + CS(C)=O: -201, -201, 35.3
O=Cc1ccc(-c2ccccc2)cc1 + O → OC(O)c1ccc(-c2ccccc2)cc1: -13, 34, -6.0
O=Cc1ccc(-c2ccccc2)cc1 + [H][H] → OCc1ccc(-c2ccccc2)cc1: -57, -22, 3.9
O=Cc1ccc(C(=O)O)cc1 + O[N+](=O)[O-] → O=Cc1ccc(C(=O)O)c([N+](=O)[O-])c1 + O: -89, -83, 14.5
O=Cc1ccc(C(=O)O)cc1 + CN → CNC(=O)c1ccc(C=O)cc1 + O: -26, -23, 4.1
O=Cc1ccc([N+](=O)[O-])cc1 + C → C=O + Cc1ccc([N+](=O)[O-])cc1: 42, 34, -6.0
O=Cc1ccc([N+](=O)[O-])cc1 + NO → O=[N+]([O-])c1ccc(C=NO)cc1 + O: -58, -52, 9.2
O=P(O)(O)Oc1ccc(C(F)(F)F)cc1 + O → O=P(O)(O)O + Oc1ccc(C(F)(F)F)cc1: -7, -13, 2.2
O=P(O)(O)Oc1ccc(C(F)(F)F)cc1 + ClCl → O=P(O)(O)Oc1ccc(C(F)(F)F)cc1Cl + Cl: -110, -107, 18.8
O=P(O)(O)c1ccc(C(F)(F)F)cc1 + ClCl → O=P(O)(O)c1ccc(C(F)(F)F)cc1Cl + Cl: -112, -109, 19.2
O=P(O)(O)c1ccc(C(F)(F)F)cc1 + ClCl → O=P(O)(O)c1ccc(C(F)(F)F)c(Cl)c1 + Cl: -107, -103, 18.0
O=S(=O)(O)Oc1ccc(F)cc1 + O[N+](=O)[O-] → O=[N+]([O-])c1cc(F)ccc1OS(=O)(=O)O + O: -108, -97, 17.0
O=S(=O)(O)Oc1ccc(F)cc1 + ClCl → O=S(=O)(O)Oc1ccc(F)c(Cl)c1 + Cl: -107, -105, 18.3
O=[N+]([O-])Nc1ccc(-c2ccccc2)cc1 + ClCl → O=[N+]([O-])Nc1ccc(-c2ccc(Cl)cc2)cc1 + Cl: -122, -120, 21.0
O=[N+]([O-])Nc1ccc(-c2ccccc2)cc1 + O[N+](=O)[O-] → O=[N+]([O-])Nc1ccc(-c2cccc([N+](=O)[O-])c2)cc1 + O: -126, -119, 20.9